Conformers of COc1ccc([SiH2]C[Si](C)(C)C)cc1 (computed, gas phase, atoms numbered as in the SMILES, hydrogens last, machine-learned potential, ±0.1 kcal/mol):

conformer: shape, energy above the lowest (kcal/mol)
1: C1-O2-C3-C4 -180°; C5-C6-Si7-C8 -66°; C6-Si7-C8-Si9 -54°; Si7-C8-Si9-C10 -46°, 0.00
2: C1-O2-C3-C4 180°; C5-C6-Si7-C8 108°; C6-Si7-C8-Si9 -53°; Si7-C8-Si9-C10 -46°, 0.08
3: C1-O2-C3-C4 -1°; C5-C6-Si7-C8 -123°; C6-Si7-C8-Si9 178°; Si7-C8-Si9-C10 58°, 1.02
4: C1-O2-C3-C4 1°; C5-C6-Si7-C8 108°; C6-Si7-C8-Si9 -169°; Si7-C8-Si9-C10 -53°, 1.05
5: C1-O2-C3-C4 -1°; C5-C6-Si7-C8 -36°; C6-Si7-C8-Si9 -172°; Si7-C8-Si9-C10 64°, 1.12